Reaction thermochemistry, computed (isolated molecules, 298.15 K, from a machine-learned potential, ±1 kcal/mol):

reaction,type,reaction enthalpy (kcal/mol),Gibbs energy of reaction (kcal/mol)
C#Cc1nnc(CC2CCCc3ncncc32)nc1OC + ClCl = C#Cc1nnc(CC2CC(Cl)Cc3ncncc32)nc1OC + Cl,chlorination of a saturated carbon,-31.6,-30.7
C#Cc1nnc(CC2CCCc3ncncc32)nc1OC + ClCl = C#Cc1nnc(C(Cl)C2CCCc3ncncc32)nc1OC + Cl,chlorination of a saturated carbon,-27.0,-26.6
CSc1cc(O)nc(S(C)(=O)=O)c1 + ClCl = CSc1cc(O)nc(S(=O)(=O)CCl)c1 + Cl,chlorination of a saturated carbon,-23.2,-22.4
CSc1cc(O)nc(S(C)(=O)=O)c1 + ClCl = CSc1cc(S(C)(=O)=O)nc(O)c1Cl + Cl,chlorination of the aromatic ring,-22.5,-22.2